Reaction enthalpies from bond strengths, calculated (gas phase, 298.15 K, bond dissociation enthalpies in kcal/mol, machine-learned potential, ±0.6 kcal/mol)

COC(=O)CC(C)(C)C(C)(C)C + chlorine (ClCl) -> COC(=O)Cl + CC(C)(C)C(C)(C)CCl: ΔH -19.7 kcal/mol
  broken: C-C in COC(=O)CC(C)(C)C(C)(C)C 92.8, Cl-Cl in chlorine (ClCl) 57.8
  formed: C-Cl in COC(=O)Cl 86.0, C-Cl in CC(C)(C)C(C)(C)CCl 84.3

COC(=O)CC(C)(C)C(N)=O + water (O) -> NC(=O)O + COC(=O)CC(C)C: ΔH -3.1 kcal/mol
  broken: C-C in COC(=O)CC(C)(C)C(N)=O 84.6, O-H in water (O) 118.6
  formed: C-O in NC(=O)O 109.2, C-H in COC(=O)CC(C)C 97.1